Conformers (calculated, isolated molecules, atoms numbered as in the SMILES, hydrogens last, from a machine-learned potential, ±0.1 kcal/mol)

C=C[C@@H](CF)S/C=C/C=O

conformer: shape, relative energy (kcal/mol)
1: C1-C2-C3-C4 -5°; C2-C3-C4-F5 -62°; C2-C3-S6-C7 -56°; C3-S6-C7-C8 -171°; C7-C8-C9-O10 179°, 0.00
2: C1-C2-C3-C4 124°; C2-C3-C4-F5 59°; C2-C3-S6-C7 64°; C3-S6-C7-C8 171°; C7-C8-C9-O10 180°, 0.32
3: C1-C2-C3-C4 118°; C2-C3-C4-F5 -178°; C2-C3-S6-C7 167°; C3-S6-C7-C8 180°; C7-C8-C9-O10 -179°, 0.87
4: C1-C2-C3-C4 -10°; C2-C3-C4-F5 -171°; C2-C3-S6-C7 -57°; C3-S6-C7-C8 -173°; C7-C8-C9-O10 179°, 0.97
5: C1-C2-C3-C4 -12°; C2-C3-C4-F5 -174°; C2-C3-S6-C7 156°; C3-S6-C7-C8 -180°; C7-C8-C9-O10 -180°, 1.00

NC(=O)[C@@H](O)n1cc(N(CO)CNO)nc1Br

1: H18-N1-C2-O3 -5°; N1-C2-C4-O5 174°; C2-C4-O5-H21 6°; C2-C4-N6-C7 -72°; C7-C8-N9-C10 -176°; hydrogen bond O5-H···O3 1.95 Å; hydrogen bond O11-H···N15 2.29 Å, 0.00
2: H18-N1-C2-O3 -4°; N1-C2-C4-O5 173°; C2-C4-O5-H21 6°; C2-C4-N6-C7 -74°; C7-C8-N9-C10 -178°; hydrogen bond O5-H···O3 1.94 Å; hydrogen bond O11-H···N15 2.26 Å, 1.07
3: H18-N1-C2-O3 -8°; N1-C2-C4-O5 -171°; C2-C4-O5-H21 -3°; C2-C4-N6-C7 121°; C7-C8-N9-C10 164°; hydrogen bond O5-H···O3 1.98 Å; hydrogen bond O11-H···N15 2.20 Å, 1.56
4: H18-N1-C2-O3 -177°; N1-C2-C4-O5 173°; C2-C4-O5-H21 7°; C2-C4-N6-C7 -72°; C7-C8-N9-C10 -28°; hydrogen bond O5-H···O3 1.95 Å, 1.58
5: H18-N1-C2-O3 -169°; N1-C2-C4-O5 -171°; C2-C4-O5-H21 -2°; C2-C4-N6-C7 116°; C7-C8-N9-C10 166°; hydrogen bond O5-H···O3 1.98 Å; hydrogen bond O11-H···N15 2.17 Å, 3.29

NC(=O)c1cncc(CNCO)c1

1: H14-N1-C2-O3 -162°; N1-C2-C4-C5 20°; C7-C8-C9-N10 64°; C8-C9-N10-C11 66°; C9-N10-C11-O12 57°, 0.00
2: H14-N1-C2-O3 -8°; N1-C2-C4-C5 18°; C7-C8-C9-N10 125°; C8-C9-N10-C11 -68°; C9-N10-C11-O12 -58°, 0.07
3: H14-N1-C2-O3 8°; N1-C2-C4-C5 -17°; C7-C8-C9-N10 -98°; C8-C9-N10-C11 65°; C9-N10-C11-O12 73°, 0.20
4: H14-N1-C2-O3 9°; N1-C2-C4-C5 163°; C7-C8-C9-N10 132°; C8-C9-N10-C11 -69°; C9-N10-C11-O12 -59°, 0.39
5: H14-N1-C2-O3 -8°; N1-C2-C4-C5 17°; C7-C8-C9-N10 72°; C8-C9-N10-C11 -177°; C9-N10-C11-O12 77°, 0.48

O=[N+]([O-])c1ccc(CC[C@@H](Cl)B(O)O)cc1

1: O1-N2-C4-C5 -1°; C6-C7-C8-C9 -74°; C7-C8-C9-C10 -62°; C8-C9-C10-Cl11 168°; C9-C10-B12-O13 -114°, 0.00
2: O1-N2-C4-C5 0°; C6-C7-C8-C9 95°; C7-C8-C9-C10 -180°; C8-C9-C10-Cl11 166°; C9-C10-B12-O13 67°, 1.06
3: O1-N2-C4-C5 178°; C6-C7-C8-C9 77°; C7-C8-C9-C10 64°; C8-C9-C10-Cl11 168°; C9-C10-B12-O13 145°, 4.61
4: O1-N2-C4-C5 180°; C6-C7-C8-C9 119°; C7-C8-C9-C10 -79°; C8-C9-C10-Cl11 67°; C9-C10-B12-O13 -115°, 5.61

C[C@@H](c1cccnn1)c1cccc2ccccc12

1: C1-C2-C3-C4 80°; C1-C2-C9-C10 -13°, 0.00
2: C1-C2-C3-C4 176°; C1-C2-C9-C10 108°, 1.34
3: C1-C2-C3-C4 -159°; C1-C2-C9-C10 -94°, 1.66

C[S@@](=O)C1=C[C@@H]1[N+](=O)[O-]

1: C1-S2-C4-C5 123°; C5-C6-N7-O8 -32°, 0.00
2: C1-S2-C4-C5 -132°; C5-C6-N7-O8 -27°, 0.62